## Conformers (calculated, isolated molecules, atoms numbered as in the SMILES, hydrogens last, ±0.4 kJ/mol)

### CC(=O)N[C@H]1CC[C@@H](C(F)F)C1

conformer: shape, energy above the lowest (kJ/mol)
1: C1-C2-N4-C5 -176°; C2-N4-C5-C6 80°; C7-C8-C9-F10 62°, 0.0
2: C1-C2-N4-C5 -179°; C2-N4-C5-C6 -63°; C7-C8-C9-F10 -62°, 4.3
3: C1-C2-N4-C5 176°; C2-N4-C5-C6 163°; C7-C8-C9-F10 59°, 4.7
4: C1-C2-N4-C5 -180°; C2-N4-C5-C6 -57°; C7-C8-C9-F10 -63°, 5.1
5: C1-C2-N4-C5 -177°; C2-N4-C5-C6 174°; C7-C8-C9-F10 -176°, 5.9

### CC(=O)N[C@H]1CC[C@H](C(N)=O)C1

1: C1-C2-N4-C5 178°; C2-N4-C5-C6 -65°; C7-C8-C9-N10 121°; C8-C9-N10-H23 177°, 0.0
2: C1-C2-N4-C5 -176°; C2-N4-C5-C6 174°; C7-C8-C9-N10 154°; C8-C9-N10-H23 7°, 2.3
3: C1-C2-N4-C5 -177°; C2-N4-C5-C6 170°; C7-C8-C9-N10 166°; C8-C9-N10-H23 13°, 4.5
4: C1-C2-N4-C5 177°; C2-N4-C5-C6 73°; C7-C8-C9-N10 79°; C8-C9-N10-H23 -170°, 4.8

### CC(=O)N[C@H]1CC[C@@H](C(N)=O)C1

1: C1-C2-N4-C5 -178°; C2-N4-C5-C6 78°; C7-C8-C9-N10 -102°; C8-C9-N10-H23 176°; hydrogen bond N4-H···O11 2.01 Å, 0.0
2: C1-C2-N4-C5 178°; C2-N4-C5-C6 118°; C7-C8-C9-N10 -93°; C8-C9-N10-H23 -4°; hydrogen bond N4-H···O11 2.13 Å, 7.4
3: C1-C2-N4-C5 -176°; C2-N4-C5-C6 91°; C7-C8-C9-N10 -83°; C8-C9-N10-H23 1°; hydrogen bond N4-H···O11 2.13 Å, 7.5

### CC(=O)N[C@H]1CC[C@@H](CC(=O)O)C1

1: C1-C2-N4-C5 -178°; C2-N4-C5-C6 80°; C7-C8-C9-C10 63°; C8-C9-C10-O11 8°; C9-C10-O12-H26 -179°; hydrogen bond N4-H···O11 2.04 Å, 0.0
2: C1-C2-N4-C5 -24°; C2-N4-C5-C6 174°; C7-C8-C9-C10 62°; C8-C9-C10-O11 -81°; C9-C10-O12-H26 -164°; hydrogen bond N4-H···O11 2.28 Å; hydrogen bond O12-H···O3 2.04 Å, 9.5
3: C1-C2-N4-C5 170°; C2-N4-C5-C6 168°; C7-C8-C9-C10 71°; C8-C9-C10-O11 -60°; C9-C10-O12-H26 -180°, 11.1
4: C1-C2-N4-C5 175°; C2-N4-C5-C6 163°; C7-C8-C9-C10 58°; C8-C9-C10-O11 -3°; C9-C10-O12-H26 179°, 11.4
5: C1-C2-N4-C5 178°; C2-N4-C5-C6 -56°; C7-C8-C9-C10 -69°; C8-C9-C10-O11 -14°; C9-C10-O12-H26 178°, 11.8